Conformers, calculated (gas phase, atoms numbered as in the SMILES, hydrogens last, from a machine-learned potential, ±0.1 kcal/mol)

CC(C)(C)c1cnc(S)cn1:

conformer	shape	energy above the lowest (kcal/mol)
1	C1-C2-C5-C6 1°; N7-C8-S9-H22 0°	0.00
2	C1-C2-C5-C6 1°; N7-C8-S9-H22 180°	0.64
3	C1-C2-C5-C6 -180°; N7-C8-S9-H22 0°	0.98
4	C1-C2-C5-C6 -176°; N7-C8-S9-H22 -179°	1.60

CC(C)(C)c1cnc([N+](=O)[O-])cn1:

conformer	shape	energy above the lowest (kcal/mol)
1	C1-C2-C5-C6 0°; N7-C8-N9-O10 0°	0.00
2	C1-C2-C5-C6 -180°; N7-C8-N9-O10 0°	0.78